# Conformers, computed (isolated molecules, atoms numbered as in the SMILES, hydrogens last, ±0.1 kcal/mol)

## NC(=O)/C=C(\O)CC=O

conformer,shape,energy above the lowest (kcal/mol)
1,H10-N1-C2-O3 5°; N1-C2-C4-C5 -180°; C4-C5-O6-H13 0°; C4-C5-C7-C8 110°; C5-C7-C8-O9 -135°; hydrogen bond O6-H···O3 1.65 Å,0.00
2,H10-N1-C2-O3 1°; N1-C2-C4-C5 179°; C4-C5-O6-H13 0°; C4-C5-C7-C8 -117°; C5-C7-C8-O9 -152°; hydrogen bond O6-H···O3 1.66 Å,0.73
3,H10-N1-C2-O3 170°; N1-C2-C4-C5 179°; C4-C5-O6-H13 -1°; C4-C5-C7-C8 101°; C5-C7-C8-O9 -11°; hydrogen bond O6-H···O3 1.66 Å,1.42
4,H10-N1-C2-O3 1°; N1-C2-C4-C5 1°; C4-C5-O6-H13 154°; C4-C5-C7-C8 -137°; C5-C7-C8-O9 -27°; hydrogen bond O6-H···O9 1.85 Å,7.85

## NC(=O)/C=C(\O)CCCO

conformer,shape,energy above the lowest (kcal/mol)
1,H11-N1-C2-O3 3°; N1-C2-C4-C5 -180°; C4-C5-O6-H14 1°; C4-C5-C7-C8 -97°; C5-C7-C8-C9 -52°; hydrogen bond O6-H···O3 1.63 Å,0.00
2,H11-N1-C2-O3 172°; N1-C2-C4-C5 -179°; C4-C5-O6-H14 0°; C4-C5-C7-C8 -117°; C5-C7-C8-C9 61°; hydrogen bond O6-H···O3 1.66 Å,0.56
3,H11-N1-C2-O3 -5°; N1-C2-C4-C5 -179°; C4-C5-O6-H14 0°; C4-C5-C7-C8 -100°; C5-C7-C8-C9 -70°; hydrogen bond O6-H···O3 1.62 Å,0.76
4,H11-N1-C2-O3 1°; N1-C2-C4-C5 -179°; C4-C5-O6-H14 0°; C4-C5-C7-C8 -103°; C5-C7-C8-C9 -72°; hydrogen bond O6-H···O3 1.62 Å,0.77
5,H11-N1-C2-O3 177°; N1-C2-C4-C5 180°; C4-C5-O6-H14 0°; C4-C5-C7-C8 -119°; C5-C7-C8-C9 -176°; hydrogen bond O6-H···O3 1.65 Å,1.47

## NC(=O)/C=C(\O)CO

conformer,shape,energy above the lowest (kcal/mol)
1,H9-N1-C2-O3 -179°; N1-C2-C4-C5 179°; C4-C5-O6-H12 0°; C4-C5-C7-O8 -128°; C5-C7-O8-H15 -48°; hydrogen bond O6-H···O3 1.66 Å,0.00
2,H9-N1-C2-O3 6°; N1-C2-C4-C5 -180°; C4-C5-O6-H12 0°; C4-C5-C7-O8 -8°; C5-C7-O8-H15 -70°; hydrogen bond O6-H···O3 1.66 Å,0.01
3,H9-N1-C2-O3 -179°; N1-C2-C4-C5 180°; C4-C5-O6-H12 0°; C4-C5-C7-O8 -1°; C5-C7-O8-H15 177°; hydrogen bond O6-H···O3 1.66 Å,0.38
4,H9-N1-C2-O3 179°; N1-C2-C4-C5 -1°; C4-C5-O6-H12 167°; C4-C5-C7-O8 -145°; C5-C7-O8-H15 77°; hydrogen bond O6-H···O8 2.08 Å,7.70

## NC(=O)/C=C(/O)Cc1ccc(Cl)cc1

conformer,shape,energy above the lowest (kcal/mol)
1,H15-N1-C2-O3 -8°; N1-C2-C4-C5 -173°; C4-C5-O6-H18 4°; C4-C5-C7-C8 -102°; C5-C7-C8-C9 -90°,0.00
2,H15-N1-C2-O3 175°; N1-C2-C4-C5 -176°; C4-C5-O6-H18 3°; C4-C5-C7-C8 -99°; C5-C7-C8-C9 -85°,0.06
3,H15-N1-C2-O3 8°; N1-C2-C4-C5 170°; C4-C5-O6-H18 -169°; C4-C5-C7-C8 112°; C5-C7-C8-C9 -73°,0.32

## NC(=O)/C=C(\O)Cc1ccc(Cl)cc1

conformer,shape,energy above the lowest (kcal/mol)
1,H15-N1-C2-O3 2°; N1-C2-C4-C5 -180°; C4-C5-O6-H18 0°; C4-C5-C7-C8 0°; C5-C7-C8-C9 -87°; hydrogen bond O6-H···O3 1.65 Å,0.00
2,H15-N1-C2-O3 180°; N1-C2-C4-C5 -180°; C4-C5-O6-H18 1°; C4-C5-C7-C8 -109°; C5-C7-C8-C9 96°; hydrogen bond O6-H···O3 1.65 Å,0.88
3,H15-N1-C2-O3 -7°; N1-C2-C4-C5 180°; C4-C5-O6-H18 1°; C4-C5-C7-C8 -107°; C5-C7-C8-C9 -72°; hydrogen bond O6-H···O3 1.65 Å,0.89
4,H15-N1-C2-O3 177°; N1-C2-C4-C5 180°; C4-C5-O6-H18 0°; C4-C5-C7-C8 99°; C5-C7-C8-C9 -169°; hydrogen bond O6-H···O3 1.65 Å,1.80

## NC(=O)/C=C(/O)Cc1cccs1

conformer,shape,energy above the lowest (kcal/mol)
1,H13-N1-C2-O3 170°; N1-C2-C4-C5 178°; C4-C5-O6-H16 169°; C4-C5-C7-C8 -142°; C5-C7-C8-C9 -98°,0.00
2,H13-N1-C2-O3 168°; N1-C2-C4-C5 178°; C4-C5-O6-H16 -167°; C4-C5-C7-C8 131°; C5-C7-C8-C9 -82°,0.62
3,H13-N1-C2-O3 -1°; N1-C2-C4-C5 178°; C4-C5-O6-H16 -167°; C4-C5-C7-C8 129°; C5-C7-C8-C9 -81°,0.63